## Bond lengths and angles, calculated (isolated molecules, atoms numbered as in the SMILES, hydrogens last)

### CO/C=C/C=N/OC

| bond | length (Å) |
| --- | --- |
| C1-O2 | 1.418 |
| O2-C3 | 1.345 |
| C3=C4 | 1.343 |
| C4-C5 | 1.444 |
| C5=N6 | 1.281 |
| N6-O7 | 1.398 |
| O7-C8 | 1.417 |
| C1-H9 | 1.084 |
| C1-H10 | 1.091 |
| C1-H11 | 1.091 |
| C3-H12 | 1.082 |
| C4-H13 | 1.079 |
| C5-H14 | 1.088 |
| C8-H15 | 1.089 |
| C8-H16 | 1.086 |
| C8-H17 | 1.089 |

| angle | value (degrees) |
| --- | --- |
| C1-O2-C3 | 115.8 |
| O2-C3-C4 | 127.6 |
| C3-C4-C5 | 119.9 |
| C4-C5-N6 | 119.9 |
| C5-N6-O7 | 110.2 |
| N6-O7-C8 | 108.2 |

### CO/C=C\C=N\OC

| bond | length (Å) |
| --- | --- |
| C1-O2 | 1.419 |
| O2-C3 | 1.354 |
| C3=C4 | 1.340 |
| C4-C5 | 1.444 |
| C5=N6 | 1.283 |
| N6-O7 | 1.394 |
| O7-C8 | 1.417 |
| C1-H9 | 1.084 |
| C1-H10 | 1.090 |
| C1-H11 | 1.091 |
| C3-H12 | 1.084 |
| C4-H13 | 1.079 |
| C5-H14 | 1.085 |
| C8-H15 | 1.086 |
| C8-H16 | 1.089 |
| C8-H17 | 1.089 |

| angle | value (degrees) |
| --- | --- |
| C1-O2-C3 | 114.0 |
| O2-C3-C4 | 122.3 |
| C3-C4-C5 | 123.4 |
| C4-C5-N6 | 119.0 |
| C5-N6-O7 | 110.4 |
| N6-O7-C8 | 108.2 |

### CO/C=C\C=N/c1ccc(C)cc1

| bond | length (Å) |
| --- | --- |
| C1-O2 | 1.421 |
| O2-C3 | 1.349 |
| C3=C4 | 1.342 |
| C4-C5 | 1.455 |
| C5=N6 | 1.282 |
| N6-C7 | 1.412 |
| C7:C8 | 1.394 |
| C8:C9 | 1.388 |
| C9:C10 | 1.395 |
| C10-C11 | 1.503 |
| C10:C12 | 1.394 |
| C12:C13 | 1.391 |
| C13:C7 | 1.394 |
| C1-H14 | 1.084 |
| C1-H15 | 1.090 |
| C1-H16 | 1.090 |
| C3-H17 | 1.085 |
| C4-H18 | 1.079 |
| C5-H19 | 1.085 |
| C8-H20 | 1.081 |
| C9-H21 | 1.083 |
| C11-H22 | 1.089 |
| C11-H23 | 1.089 |
| C11-H24 | 1.091 |
| C12-H25 | 1.083 |
| C13-H26 | 1.082 |

| angle | value (degrees) |
| --- | --- |
| C1-O2-C3 | 114.4 |
| O2-C3-C4 | 122.6 |
| C3-C4-C5 | 122.6 |
| C4-C5-N6 | 127.0 |
| C5-N6-C7 | 119.2 |
| N6-C7-C8 | 119.4 |
| N6-C7-C13 | 121.5 |
| C8-C7-C13 | 119.0 |
| C7-C8-C9 | 120.2 |
| C8-C9-C10 | 121.4 |
| C9-C10-C11 | 120.9 |
| C9-C10-C12 | 117.9 |
| C11-C10-C12 | 121.2 |
| C10-C12-C13 | 121.3 |